# Bond dissociation enthalpies (calculated, isolated molecules, 298.15 K, from a machine-learned potential, ±2 kJ/mol)

## CN(C)c1c(CO)cccc1C1CC1

bond: radicals formed | bond dissociation enthalpy (kJ/mol)
C-N: [CH3] + C[N]c1c(CO)cccc1C1CC1 | 284.5
C-H: CN(C)c1c([CH]O)cccc1C1CC1 + [H] | 332.6
C-O: [CH2]c1cccc(C2CC2)c1N(C)C + [OH] | 346.4
C-H: [CH2]N(C)c1c(CO)cccc1C1CC1 + [H] | 375.3
C-N: C[N]C + OCc1[c]c(C2CC2)ccc1 | 378.5
C-C: CN(C)c1[c]cccc1C1CC1 + [CH2]O | 401.8
C-H: CN(C)c1c(CO)cccc1[C]1CC1 + [H] | 405.4
O-H: CN(C)c1c(C[O])cccc1C1CC1 + [H] | 443.4
C-C: CN(C)c1[c]cccc1CO + [CH]1CC1 | 449.7
C-H: CN(C)c1c(CO)cccc1C1[CH]C1 + [H] | 452.7
C-H: CN(C)c1c(C2CC2)[c]ccc1CO + [H] | 469.0
C-H: CN(C)c1c(CO)[c]ccc1C1CC1 + [H] | 470.9
C-H: CN(C)c1c(CO)c[c]cc1C1CC1 + [H] | 471.9

## CN(C)c1c(F)cccc1[N+](=O)[O-]

C-N: CN(C)c1[c]cccc1F + O=[N+][O-] | 276.8
C-N: [CH3] + C[N]c1c(F)cccc1[N+](=O)[O-] | 297.6
C-H: [CH2]N(C)c1c(F)cccc1[N+](=O)[O-] + [H] | 380.6
C-N: C[N]C + O=[N+]([O-])c1[c]c(F)ccc1 | 387.2
C-H: CN(C)c1c(F)c[c]cc1[N+](=O)[O-] + [H] | 477.3
C-H: CN(C)c1c([N+](=O)[O-])[c]ccc1F + [H] | 479.8
C-H: CN(C)c1c(F)[c]ccc1[N+](=O)[O-] + [H] | 481.7
C-F: CN(C)c1[c]cccc1[N+](=O)[O-] + [F] | 512.3

## CN(C)c1cccc(Br)c1Cl

C-N: [CH3] + C[N]c1cccc(Br)c1Cl | 292.1
C-Br: CN(C)c1ccc[c]c1Cl + [Br] | 338.9
C-H: [CH2]N(C)c1cccc(Br)c1Cl + [H] | 384.3
C-Cl: CN(C)c1[c]c(Br)ccc1 + [Cl] | 384.7
C-N: C[N]C + Clc1[c]cccc1Br | 392.9
C-H: CN(C)c1[c]ccc(Br)c1Cl + [H] | 470.8
C-H: CN(C)c1c[c]cc(Br)c1Cl + [H] | 471.8
C-H: CN(C)c1cc[c]c(Br)c1Cl + [H] | 478.1

## CN(C)c1cccc(C#N)c1S(C)(=O)=O

C-S: CN(C)c1cccc(C#N)c1[S](=O)=O + [CH3] | 294.4
C-N: [CH3] + C[N]c1cccc(C#N)c1S(C)(=O)=O | 297.2
C-S: CN(C)c1[c]c(C#N)ccc1 + C[S](=O)=O | 303.8
C-N: C[N]C + CS(=O)(=O)c1[c]cccc1C#N | 384.5
C-H: [CH2]N(C)c1cccc(C#N)c1S(C)(=O)=O + [H] | 384.7
C-H: [CH2]S(=O)(=O)c1c(C#N)cccc1N(C)C + [H] | 432.1
C-H: CN(C)c1[c]ccc(C#N)c1S(C)(=O)=O + [H] | 471.2
C-H: CN(C)c1c[c]cc(C#N)c1S(C)(=O)=O + [H] | 473.1
C-H: CN(C)c1cc[c]c(C#N)c1S(C)(=O)=O + [H] | 482.0
C-C: CN(C)c1ccc[c]c1S(C)(=O)=O + [C]#N | 533.8

## CN(C)c1cccc(C(=O)O)c1Br

C-N: [CH3] + C[N]c1cccc(C(=O)O)c1Br | 293.5
C-Br: CN(C)c1[c]c(C(=O)O)ccc1 + [Br] | 306.6
C-H: [CH2]N(C)c1cccc(C(=O)O)c1Br + [H] | 389.1
C-N: C[N]C + O=C(O)c1ccc[c]c1Br | 391.5
C-C: CN(C)c1ccc[c]c1Br + O=[C]O | 423.6
C-O: CN(C)c1cccc([C]=O)c1Br + [OH] | 441.9
O-H: CN(C)c1cccc(C([O])=O)c1Br + [H] | 445.0
C-H: CN(C)c1[c]ccc(C(=O)O)c1Br + [H] | 468.3
C-H: CN(C)c1c[c]cc(C(=O)O)c1Br + [H] | 472.4
C-H: CN(C)c1cc[c]c(C(=O)O)c1Br + [H] | 476.7

## CN(C)c1cccc(CO)c1O

C-N: [CH3] + C[N]c1cccc(CO)c1O | 268.8
O-H: CN(C)c1cccc(CO)c1[O] + [H] | 338.3
C-H: CN(C)c1cccc([CH]O)c1O + [H] | 340.2
C-O: [CH2]c1cccc(N(C)C)c1O + [OH] | 343.8
C-H: [CH2]N(C)c1cccc(CO)c1O + [H] | 394.3
C-N: C[N]C + OCc1ccc[c]c1O | 403.3
C-C: CN(C)c1ccc[c]c1O + [CH2]O | 429.1
O-H: CN(C)c1cccc(C[O])c1O + [H] | 441.5
C-H: CN(C)c1[c]ccc(CO)c1O + [H] | 471.8
C-H: CN(C)c1cc[c]c(CO)c1O + [H] | 472.7
C-H: CN(C)c1c[c]cc(CO)c1O + [H] | 473.2
C-O: CN(C)c1[c]c(CO)ccc1 + [OH] | 474.3

## CN(C)c1cccc(Cc2ccccc2)c1Cl

C-N: [CH3] + C[N]c1cccc(Cc2ccccc2)c1Cl | 289.9
C-H: CN(C)c1cccc([CH]c2ccccc2)c1Cl + [H] | 352.0
C-C: [CH2]c1cccc(N(C)C)c1Cl + [c]1ccccc1 | 381.7
C-H: [CH2]N(C)c1cccc(Cc2ccccc2)c1Cl + [H] | 383.3
C-C: CN(C)c1ccc[c]c1Cl + [CH2]c1ccccc1 | 385.8
C-N: C[N]C + Clc1[c]cccc1Cc1ccccc1 | 392.3
C-Cl: CN(C)c1[c]c(Cc2ccccc2)ccc1 + [Cl] | 392.6
C-H: CN(C)c1[c]ccc(Cc2ccccc2)c1Cl + [H] | 469.4
C-H: CN(C)c1cccc(Cc2c[c]ccc2)c1Cl + [H] | 470.0
C-H: CN(C)c1cccc(Cc2[c]cccc2)c1Cl + [H] | 471.1
C-H: CN(C)c1c[c]cc(Cc2ccccc2)c1Cl + [H] | 471.2
C-H: CN(C)c1cccc(Cc2cc[c]cc2)c1Cl + [H] | 472.1
C-H: CN(C)c1cc[c]c(Cc2ccccc2)c1Cl + [H] | 473.5

## CN(C)c1cccc(F)c1O

C-N: [CH3] + C[N]c1cccc(F)c1O | 270.2
O-H: CN(C)c1cccc(F)c1[O] + [H] | 342.3
C-H: [CH2]N(C)c1cccc(F)c1O + [H] | 387.8
C-N: C[N]C + Oc1[c]cccc1F | 401.4
C-O: CN(C)c1[c]c(F)ccc1 + [OH] | 462.9
C-H: CN(C)c1[c]ccc(F)c1O + [H] | 473.6
C-H: CN(C)c1c[c]cc(F)c1O + [H] | 474.8
C-H: CN(C)c1cc[c]c(F)c1O + [H] | 481.6
C-F: CN(C)c1ccc[c]c1O + [F] | 523.4